Computed heats of reaction (isolated molecules, 298.15 K, ±3 kJ/mol):

| reaction | type | heat of reaction (kJ/mol) |
| --- | --- | --- |
| CCC(N)(Cl)[Si](C)(C)C + hydrogen chloride, Cl → CCC(N)[Si](C)(C)C + chlorine, ClCl | reverse of the chlorination of a saturated carbon | 162.0 |
| CCC(N)[Si](C)(C)CCl + hydrogen chloride, Cl → CCC(N)[Si](C)(C)C + chlorine, ClCl | reverse of the chlorination of a saturated carbon | 110.2 |